Electron affinities of radicals (computed, isolated molecules, 298.15 K, ±0.03 eV):

| radical | anion | electron affinity (eV) |
| --- | --- | --- |
| O=[N+]([O-])c1cccc(S(=O)(=O)[N]CCl)c1 | O=[N+]([O-])c1cccc(S(=O)(=O)[N-]CCl)c1 | 4.189 |
| [C]#CCCOS(=O)(=O)c1ccccc1 | [C-]#CCCOS(=O)(=O)c1ccccc1 | 3.476 |
| [C]#CCOS(=O)(=O)c1ccccc1 | [C-]#CCOS(=O)(=O)c1ccccc1 | 3.732 |
| [C]#CCc1cccc(S(=O)(=O)OC)c1 | [C-]#CCc1cccc(S(=O)(=O)OC)c1 | 3.509 |
| [CH2]C(=O)CCOS(=O)(=O)c1ccccc1 | [CH2-]C(=O)CCOS(=O)(=O)c1ccccc1 | 2.461 |
| [CH2]C(=O)COS(=O)(=O)c1ccccc1 | [CH2-]C(=O)COS(=O)(=O)c1ccccc1 | 2.653 |
| CC(=O)[CH]OS(=O)(=O)c1ccccc1 | CC(=O)[CH-]OS(=O)(=O)c1ccccc1 | 2.485 |
| CC(=O)[N]COS(=O)(=O)c1ccccc1 | CC(=O)[N-]COS(=O)(=O)c1ccccc1 | 3.579 |
| [CH2]C(=O)OCOS(=O)(=O)c1ccccc1 | [CH2-]C(=O)OCOS(=O)(=O)c1ccccc1 | 2.506 |